# Bond dissociation enthalpy by substituent, calculated (gas phase, 298.15 K, machine-learned potential, ±2 kJ/mol)

| substituent | molecule | product | bond dissociation enthalpy (kJ/mol) |
| --- | --- | --- | --- |
| chloro | CC(C)c1cccc(C(=O)CCl)c1 | CC(C)c1cccc(C(=O)[CH]Cl)c1 + [H] | 377 |
| methyl | CCC(=O)c1cccc(C(C)C)c1 | C[CH]C(=O)c1cccc(C(C)C)c1 + [H] | 383 |
| aminomethyl | CC(C)c1cccc(C(=O)CCN)c1 | CC(C)c1cccc(C(=O)[CH]CN)c1 + [H] | 392 |
| trifluoromethyl | CC(C)c1cccc(C(=O)CC(F)(F)F)c1 | CC(C)c1cccc(C(=O)[CH]C(F)(F)F)c1 + [H] | 412 |
| methylsulfonyl | CC(C)c1cccc(C(=O)CS(C)(=O)=O)c1 | CC(C)c1cccc(C(=O)[CH]S(C)(=O)=O)c1 + [H] | 415 |

| substituent | molecule | product | bond dissociation enthalpy (kJ/mol) |
| --- | --- | --- | --- |
| amino | N#Cc1cccc(CN)c1 | N#Cc1cccc([CH]N)c1 + [H] | 334 |
| chloro | N#Cc1cccc(CCl)c1 | N#Cc1cccc([CH]Cl)c1 + [H] | 362 |
| methyl | CCc1cccc(C#N)c1 | C[CH]c1cccc(C#N)c1 + [H] | 367 |
| benzyl | N#Cc1cccc(CCc2ccccc2)c1 | N#Cc1cccc([CH]Cc2ccccc2)c1 + [H] | 375 |
| H | Cc1cccc(C#N)c1 | [CH2]c1cccc(C#N)c1 + [H] | 377 |